## Electron affinities of radicals (calculated, isolated molecules, 298.15 K, machine-learned potential, ±0.5 kcal/mol)

radical,anion,electron affinity (kcal/mol)
COS(=O)(=O)O[CH]S(C)(=O)=O,COS(=O)(=O)O[CH-]S(C)(=O)=O,61.0
[CH2]S(=O)(=O)COS(=O)(=O)OC,[CH2-]S(=O)(=O)COS(=O)(=O)OC,68.3